## Effects of one substituent, calculated (isolated molecules, 298.15 K, ±0.7 kcal/mol)

### Bond dissociation enthalpy

substituent: molecule; product; bond dissociation enthalpy (kcal/mol)
aminomethyl: NCCC(=O)Nc1cccc(C2CC2)c1; NCCC(=O)Nc1c[c]cc(C2CC2)c1 + [H]; 112.2
methyl: CCC(=O)Nc1cccc(C2CC2)c1; CCC(=O)Nc1c[c]cc(C2CC2)c1 + [H]; 112.3
acetamido: CC(=O)NCC(=O)Nc1cccc(C2CC2)c1; CC(=O)NCC(=O)Nc1c[c]cc(C2CC2)c1 + [H]; 112.3
vinyl: C=CCC(=O)Nc1cccc(C2CC2)c1; C=CCC(=O)Nc1c[c]cc(C2CC2)c1 + [H]; 112.4
formyl: O=CCC(=O)Nc1cccc(C2CC2)c1; O=CCC(=O)Nc1c[c]cc(C2CC2)c1 + [H]; 112.4
carboxy: O=C(O)CC(=O)Nc1cccc(C2CC2)c1; O=C(O)CC(=O)Nc1c[c]cc(C2CC2)c1 + [H]; 112.4
ethyl: CCCC(=O)Nc1cccc(C2CC2)c1; CCCC(=O)Nc1c[c]cc(C2CC2)c1 + [H]; 112.5
hydroxymethyl: O=C(CCO)Nc1cccc(C2CC2)c1; O=C(CCO)Nc1c[c]cc(C2CC2)c1 + [H]; 112.5
fluoro: O=C(CF)Nc1cccc(C2CC2)c1; O=C(CF)Nc1c[c]cc(C2CC2)c1 + [H]; 112.5
cyclopropyl: O=C(CC1CC1)Nc1cccc(C2CC2)c1; O=C(CC1CC1)Nc1c[c]cc(C2CC2)c1 + [H]; 112.5
mercapto: O=C(CS)Nc1cccc(C2CC2)c1; O=C(CS)Nc1c[c]cc(C2CC2)c1 + [H]; 112.6
isopropyl: CC(C)CC(=O)Nc1cccc(C2CC2)c1; CC(C)CC(=O)Nc1c[c]cc(C2CC2)c1 + [H]; 112.6
ethynyl: C#CCC(=O)Nc1cccc(C2CC2)c1; C#CCC(=O)Nc1c[c]cc(C2CC2)c1 + [H]; 112.6
tert-butyl: CC(C)(C)CC(=O)Nc1cccc(C2CC2)c1; CC(C)(C)CC(=O)Nc1c[c]cc(C2CC2)c1 + [H]; 112.6
methylsulfonyl: CS(=O)(=O)CC(=O)Nc1cccc(C2CC2)c1; CS(=O)(=O)CC(=O)Nc1c[c]cc(C2CC2)c1 + [H]; 112.6
methylthio: CSCC(=O)Nc1cccc(C2CC2)c1; CSCC(=O)Nc1c[c]cc(C2CC2)c1 + [H]; 112.7
chloro: O=C(CCl)Nc1cccc(C2CC2)c1; O=C(CCl)Nc1c[c]cc(C2CC2)c1 + [H]; 112.8
bromo: O=C(CBr)Nc1cccc(C2CC2)c1; O=C(CBr)Nc1c[c]cc(C2CC2)c1 + [H]; 112.8
hydroxy: O=C(CO)Nc1cccc(C2CC2)c1; O=C(CO)Nc1c[c]cc(C2CC2)c1 + [H]; 112.8
cyano: N#CCC(=O)Nc1cccc(C2CC2)c1; N#CCC(=O)Nc1c[c]cc(C2CC2)c1 + [H]; 113.0

### Loss of hydrogen bromide

substituent: molecule; product; reaction enthalpy (kcal/mol)
methoxy: COCC(Br)c1ccc(N)cc1; COC=Cc1ccc(N)cc1 + Br; 11.3
hydroxy: Nc1ccc(C(Br)CO)cc1; Nc1ccc(C=CO)cc1 + Br; 12.6
dihydroxyboryl: Nc1ccc(C(Br)CB(O)O)cc1; Nc1ccc(C=CB(O)O)cc1 + Br; 13.5
isopropyl: CC(C)CC(Br)c1ccc(N)cc1; CC(C)C=Cc1ccc(N)cc1 + Br; 15.0
difluoromethyl: Nc1ccc(C(Br)CC(F)F)cc1; Nc1ccc(C=CC(F)F)cc1 + Br; 15.4
carboxymethyl: Nc1ccc(C(Br)CCC(=O)O)cc1; Nc1ccc(C=CCC(=O)O)cc1 + Br; 16.3
H: CC(Br)c1ccc(N)cc1; C=Cc1ccc(N)cc1 + Br; 16.5